# Bond strengths (calculated, isolated molecules, 298.15 K, machine-learned potential, ±0.018 eV)

## CCNC(=O)CCN

| bond | radicals formed | bond dissociation enthalpy (eV) |
| --- | --- | --- |
| C-C | [CH2]C(=O)NCC + [CH2]N | 3.523 |
| C-C | methyl radical ([CH3]) + [CH2]NC(=O)CCN | 3.589 |
| C-N | [CH2]CC(=O)NCC + amino radical ([NH2]) | 3.822 |
| C-C | CCN[C]=O + [CH2]CN | 3.910 |
| C-H | C[CH]NC(=O)CCN + hydrogen atom ([H]) | 4.002 |
| C-H | CCNC(=O)C[CH]N + hydrogen atom ([H]) | 4.005 |
| C-H | CCNC(=O)[CH]CN + hydrogen atom ([H]) | 4.164 |
| C-N | ethyl radical ([CH2]C) + [NH]C(=O)CCN | 4.187 |
| C-N | CC[NH] + NCC[C]=O | 4.243 |
| N-H | CCNC(=O)CC[NH] + hydrogen atom ([H]) | 4.357 |
| C-H | [CH2]CNC(=O)CCN + hydrogen atom ([H]) | 4.434 |
| N-H | CC[N]C(=O)CCN + hydrogen atom ([H]) | 4.707 |

## CNC(=O)OCO

| bond | radicals formed | bond dissociation enthalpy (eV) |
| --- | --- | --- |
| C-O | CNC([O])=O + [CH2]O | 4.071 |
| C-H | [CH2]NC(=O)OCO + hydrogen atom ([H]) | 4.092 |
| C-N | methyl radical ([CH3]) + [NH]C(=O)OCO | 4.178 |
| C-H | CNC(=O)O[CH]O + hydrogen atom ([H]) | 4.248 |
| C-O | CN[C]=O + [O]CO | 4.308 |
| C-O | [CH2]OC(=O)NC + hydroxyl radical ([OH]) | 4.396 |
| C-N | C[NH] + O=[C]OCO | 4.488 |
| O-H | CNC(=O)OC[O] + hydrogen atom ([H]) | 4.666 |
| N-H | C[N]C(=O)OCO + hydrogen atom ([H]) | 4.702 |

## NCOCCl

| bond | radicals formed | bond dissociation enthalpy (eV) |
| --- | --- | --- |
| C-Cl | [CH2]OCN + chlorine atom ([Cl]) | 3.603 |
| C-O | [CH2]N + [O]CCl | 3.653 |
| C-O | NC[O] + [CH2]Cl | 3.729 |
| C-N | amino radical ([NH2]) + [CH2]OCCl | 3.901 |
| C-H | NCO[CH]Cl + hydrogen atom ([H]) | 4.171 |
| C-H | N[CH]OCCl + hydrogen atom ([H]) | 4.188 |
| N-H | [NH]COCCl + hydrogen atom ([H]) | 4.428 |

## C[SiH2]Cl

| bond | radicals formed | bond dissociation enthalpy (eV) |
| --- | --- | --- |
| C-Si | methyl radical ([CH3]) + [SiH2]Cl | 3.978 |
| Si-H | C[SiH]Cl + hydrogen atom ([H]) | 4.028 |
| C-H | [CH2][SiH2]Cl + hydrogen atom ([H]) | 4.423 |
| Cl-Si | C[SiH2] + chlorine atom ([Cl]) | 4.898 |